## Tautomers (calculated, isolated molecules, 298.15 K, ±0.02 eV)

tautomer A: tautomer B; ΔH (A to B) (eV); ΔG (A to B) (eV)
N#CC(N)C(=O)NCBr: N#CC(N)C(O)=NCBr; 0.611; 0.621
N#CC(N)C(=O)NCBr: N#CC(N)=C(O)NCBr; 0.387; 0.405
N#CC(N)C(=O)NCBr: N#CC(=N)C(O)NCBr; 0.878; 0.884
N#CC(N)C(=O)NCC1CC1: N#CC(N)=C(O)NCC1CC1; 0.469; 0.478
N#CC(N)C(=O)NCC1CC1: N#CC(=N)C(O)NCC1CC1; 0.977; 0.970
N#CC(N)C(=O)NCC1CC1: N#CC(N)C(O)=NCC1CC1; 0.630; 0.635